Distorted molecules, computed positions (Å) and forces (eV/Å, ±0.009). Atoms in the order of the SMILES, hydrogens last

# Nc1ccc(CC(=O)[C@H](O)[C@@H]2CO2)cc1

Energy above the relaxed shape: 1.909 eV

atom x y z Fx Fy Fz
N1 3.367 2.900 0.268 1.581 2.079 -1.292
C2 2.574 1.825 -0.057 1.866 -3.025 3.169
C3 1.748 1.656 -1.110 -0.441 2.848 -1.482
C4 0.922 0.556 -1.287 -0.266 2.910 -3.990
C5 0.986 -0.507 -0.534 0.518 -2.279 3.800
C6 0.113 -1.692 -0.608 1.490 -2.161 -5.240
C7 -0.806 -1.928 0.451 -1.177 -2.028 2.001
O8 -0.903 -3.066 0.950 -0.403 2.511 -0.466
C9 -1.679 -0.730 0.896 -0.879 -1.986 2.647
O10 -2.578 -1.263 1.940 0.568 2.157 -1.187
C11 -2.448 -0.146 -0.246 3.857 -0.209 -0.773
C12 -3.797 0.021 -0.292 -5.572 -2.949 2.652
O13 -3.193 -1.078 -1.082 0.065 1.363 0.694
C14 1.831 -0.439 0.590 2.379 1.100 1.622
C15 2.701 0.694 0.850 -2.452 -1.182 -0.786
H16 3.654 3.492 -0.543 -0.652 -0.706 1.040
H17 4.232 2.695 0.792 -1.080 -0.156 -0.388
H18 1.691 2.566 -1.767 -0.238 -1.228 0.266
H19 0.342 0.594 -2.223 -0.080 -0.250 0.637
H20 0.744 -2.683 -0.819 -1.318 2.053 0.654
H21 -0.517 -1.576 -1.591 0.789 -0.280 1.655
H22 -1.019 0.013 1.395 -0.406 -0.239 -0.532
H23 -2.409 -2.190 1.985 0.367 -1.170 -0.073
H24 -1.842 0.547 -0.815 0.131 0.040 -0.195
H25 -4.451 -0.451 0.584 1.702 1.118 -1.717
H26 -4.384 0.744 -0.784 0.135 0.943 -0.973
H27 1.886 -1.292 1.311 -0.124 0.748 -0.758
H28 3.286 0.739 1.795 -0.358 -0.020 -0.984

# C=C(C)CC[C@H](Br)C(F)(F)F

Energy above the relaxed shape: 4.084 eV

atom x y z Fx Fy Fz
C1 -0.870 1.579 -1.576 2.240 3.788 -4.393
C2 -0.814 1.250 -0.343 2.538 7.077 2.071
C3 -0.280 2.395 0.871 2.930 -7.140 -2.574
C4 -1.335 0.083 0.003 -4.754 -5.689 6.961
C5 -0.390 -0.889 0.658 0.380 -1.883 -1.063
C6 0.726 -1.357 -0.272 -1.394 4.100 -3.914
Br7 -0.020 -2.316 -1.794 -0.191 -0.160 -0.186
C8 1.833 -2.096 0.167 2.388 -0.504 7.584
F9 2.904 -2.414 -0.442 0.566 0.257 -2.297
F10 2.331 -1.178 1.251 -0.430 -1.077 -1.528
F11 1.500 -3.181 0.888 -0.540 -0.136 -0.442
H12 -1.129 1.011 -2.439 -0.649 -0.966 0.032
H13 -0.368 2.519 -1.938 -0.726 -0.610 0.593
H14 -1.024 2.233 1.575 -1.389 1.303 1.365
H15 0.181 3.205 0.384 -0.504 1.512 -0.075
H16 0.652 1.745 1.289 -1.869 1.636 -0.606
H17 -2.234 0.253 0.933 2.317 -0.369 -2.258
H18 -1.880 -0.480 -0.664 -1.208 -0.504 -2.250
H19 -0.809 -1.817 0.984 -1.015 -0.244 0.454
H20 -0.056 -0.364 1.468 1.719 0.764 2.221
H21 1.162 -0.412 -0.732 -0.409 -1.154 0.305